Calculated molecules in contact (gas phase, best geometry found, against the relaxed molecules far apart, ±0.1 kcal/mol)

pair: energy gained on contact (kcal/mol) | closest contact
- C#CC[P@@H]C with S (hydrogen sulfide): 2.3 | C···H 2.59 Å
- F (hydrogen fluoride) with Br (hydrogen bromide): 2.7 | H···Br 2.48 Å
- CF (fluoromethane) with FC(F)F (fluoroform): 3.2 | F···H 2.39 Å
- CN (methylamine) with CNC (dimethylamine): 4.2 | N···H 2.20 Å
- C#CC[C@@H](O)[SiH3] with N#Cc1ccccc1 (benzonitrile): 5.4 | O···H 2.29 Å
- C=C(O)CCO with CCO (ethanol): 5.7 | H···O 1.83 Å
- C#CC1=CCC1 with Nc1ccccc1 (aniline): 6.0 | C···H 2.70 Å
- C=C(C)CCl with Oc1ccccc1 (phenol): 6.3 | H···O 2.48 Å
- OC/C=C/Cl with CN (methylamine): 8.6 | H···N 1.89 Å
- [C-]#[N+]CC(N)=O with N (ammonia): 9.0 | H···N 1.99 Å
- O=C(F)CBr with CC(N)=O (acetamide): 9.4 | O···H 2.14 Å
- O=C1OC[C@@H]1S with NC=O (formamide): 10.1 | O···H 1.99 Å

15
C#CC[P@@H]C and S, energy gained on contact 2.3 kcal/mol
C -1.4644 -1.8410 0.8116
C -0.9635 -0.7776 1.0835
C -0.3136 0.4918 1.3747
P 1.5401 0.2989 1.3177
C 1.7501 0.0977 -0.4990
H -1.9195 -2.7753 0.5949
H -0.6423 1.2460 0.6582
H -0.5881 0.8272 2.3750
H 1.8156 1.6850 1.3796
H 2.8108 0.1322 -0.7405
H 1.3724 -0.8843 -0.7805
H 1.2227 0.8598 -1.0697
S -1.9154 0.6916 -2.2789
H -1.8284 -0.2137 -1.2956
H -0.8763 0.1615 -2.9311

4
F and Br, energy gained on contact 2.7 kcal/mol
F 1.2213 -0.8395 -1.2363
H 0.6825 -0.2238 -0.8113
Br -0.8826 1.0922 0.5964
H -1.0211 -0.0289 1.4512

10
CF and FC(F)F, energy gained on contact 3.2 kcal/mol
C -1.7034 0.0698 -0.5874
F -1.3147 -0.2760 0.7006
H -2.7870 0.0206 -0.6420
H -1.3555 1.0780 -0.7924
H -1.2532 -0.6331 -1.2824
F 1.3835 1.1788 0.1888
C 1.6441 -0.0706 0.5721
F 1.4905 -0.8669 -0.4860
F 2.9172 -0.1310 0.9563
H 0.9787 -0.3697 1.3724